Computed conformers (gas phase, atoms numbered as in the SMILES, hydrogens last, machine-learned potential, ±0.4 kJ/mol):

**Cc1ccc([C@@](N)(C#N)C[C@@H]2CO2)cc1**

| conformer | shape | ΔE (kJ/mol) |
| --- | --- | --- |
| 1 | C4-C5-C6-N7 47°; C5-C6-N7-H21 178°; C5-C6-C10-C11 -59°; C6-C10-C11-C12 -92° | 0.0 |
| 2 | C4-C5-C6-N7 -146°; C5-C6-N7-H21 179°; C5-C6-C10-C11 -179°; C6-C10-C11-C12 -96° | 2.4 |
| 3 | C4-C5-C6-N7 42°; C5-C6-N7-H21 175°; C5-C6-C10-C11 -61°; C6-C10-C11-C12 153° | 4.0 |
| 4 | C4-C5-C6-N7 21°; C5-C6-N7-H21 -164°; C5-C6-C10-C11 71°; C6-C10-C11-C12 155° | 4.4 |
| 5 | C4-C5-C6-N7 -158°; C5-C6-N7-H21 45°; C5-C6-C10-C11 53°; C6-C10-C11-C12 137°; hydrogen bond N7-H···O13 2.16 Å | 4.7 |

**CP(C)n1cnnc1Br**

| conformer | shape | ΔE (kJ/mol) |
| --- | --- | --- |
| 1 | C1-P2-N4-C5 128° | 0.0 |
| 2 | C1-P2-N4-C5 51° | 1.3 |

16
CP(C)n1cnnc1Br conformer 1, 0.0 kJ/mol
C -0.3177 1.2550 1.5293
P -1.1035 0.1394 0.3181
C -1.1124 1.1900 -1.1736
N 0.2115 -0.9672 -0.0406
C 0.0383 -2.3290 0.0441
N 1.1229 -2.9841 -0.2505
N 2.0926 -2.0393 -0.5537
C 1.5297 -0.8762 -0.4218
Br 2.4384 0.7157 -0.7272
H -0.0588 0.6890 2.4225
H 0.5656 1.7591 1.1450
H -1.0634 2.0004 1.8082
H -0.1658 1.6928 -1.3555
H -1.8944 1.9372 -1.0328
H -1.3793 0.5838 -2.0375
H -0.9037 -2.7664 0.3261

16
CP(C)n1cnnc1Br conformer 2, 1.3 kJ/mol
C -0.4401 -1.9231 0.2338
P 0.6248 -0.7439 -0.6707
C 1.8436 -0.3658 0.6382
N -0.3764 0.6891 -0.5337
C -0.9545 1.2654 0.5718
N -1.6285 2.3359 0.2660
N -1.5152 2.5121 -1.1071
C -0.7783 1.5334 -1.5392
Br -0.3087 1.2864 -3.3161
H 0.1090 -2.8602 0.3299
H -1.3408 -2.1163 -0.3458
H -0.7152 -1.5737 1.2281
H 1.3823 -0.1350 1.5977
H 2.4841 -1.2401 0.7578
H 2.4662 0.4697 0.3240
H -0.8524 0.8659 1.5653